Calculated reaction enthalpies from bond strengths (isolated molecules, 298.15 K, bond dissociation enthalpies in kcal/mol, machine-learned potential, ±0.5 kcal/mol)

CC(=O)C1CC(CN)CO1 + N (ammonia) -> NCC1COC(N)C1 + CC=O (acetaldehyde)
Broken: C-C in CC(=O)C1CC(CN)CO1 78.1, N-H in N (ammonia) 107.2
Formed: C-N in NCC1COC(N)C1 88.6, C-H in CC=O (acetaldehyde) 89.1
ΔH = 185.3 - 177.7 = 7.6 kcal/mol

CC(=O)C1COC(C(C)(C)C)C1 + Cl (hydrogen chloride) -> CCl (chloromethane) + CC(=O)C1COC(C(C)C)C1
Broken: C-C in CC(=O)C1COC(C(C)(C)C)C1 88.0, Cl-H in Cl (hydrogen chloride) 103.0
Formed: C-Cl in CCl (chloromethane) 83.6, C-H in CC(=O)C1COC(C(C)C)C1 98.3
ΔH = 191.0 - 181.9 = 9.1 kcal/mol